# Calculated bond dissociation enthalpy by substituent (isolated molecules, 298.15 K, from a machine-learned potential, ±0.5 kcal/mol)

| substituent | molecule | product | bond dissociation enthalpy (kcal/mol) |
| --- | --- | --- | --- |
| ethynyl | C#CCCCCSC | C#C[CH2] + [CH2]CCSC | 78.9 |
| methoxy | COCCCCSC | [CH2]OC + [CH2]CCSC | 86.7 |
| tert-butyl | CSCCCCC(C)(C)C | [CH2]CCSC + [CH2]C(C)(C)C | 88.7 |
| methyl | CCCCCSC | [CH2]C + [CH2]CCSC | 88.4 |
| bromo | CSCCCCBr | [CH2]CCSC + [CH2]Br | 90.3 |
| cyano | CSCCCCC#N | [CH2]CCSC + [CH2]C#N | 83.8 |
| aminomethyl | CSCCCCCN | [CH2]CCSC + [CH2]CN | 88.9 |
| fluoro | CSCCCCF | [CH2]CCSC + [CH2]F | 92.1 |
| peroxycarboxy | CSCCCCC(=O)OO | [CH2]CCSC + [CH2]C(=O)OO | 86.5 |
| carboxy | CSCCCCC(=O)O | [CH2]CCSC + [CH2]C(=O)O | 86.2 |
| nitro | CSCCCC[N+](=O)[O-] | [CH2]CCSC + [CH2][N+](=O)[O-] | 91.5 |
| cyclopropyl | CSCCCCC1CC1 | [CH2]CCSC + [CH2]C1CC1 | 86.2 |
| acetamido | CSCCCCNC(C)=O | [CH2]CCSC + [CH2]NC(C)=O | 83.9 |
| amino | CSCCCCN | [CH2]CCSC + [CH2]N | 82.0 |
| methylsulfonyl | CSCCCCS(C)(=O)=O | [CH2]CCSC + [CH2]S(C)(=O)=O | 93.8 |
| diazomethyl | CSCCCCC=[N+]=[N-] | [CH2]CCSC + [CH2]C=[N+]=[N-] | 71.3 |
| trifluoromethyl | CSCCCCC(F)(F)F | [CH2]CCSC + [CH2]C(F)(F)F | 92.8 |
| dimethylamino | CSCCCCN(C)C | [CH2]CCSC + [CH2]N(C)C | 81.4 |
| mercapto | CSCCCCS | [CH2]CCSC + [CH2]S | 83.5 |
| formyl | CSCCCCC=O | [CH2]CCSC + [CH2]C=O | 83.3 |